# Computed conformers (gas phase, atoms numbered as in the SMILES, hydrogens last, from a machine-learned potential, ±0.4 kJ/mol)

## CS/C=C(/C)C1CC1

conformer	shape	energy above the lowest (kJ/mol)
1	C1-S2-C3-C4 149°; C3-C4-C6-C7 -162°	0.0
2	C1-S2-C3-C4 -180°; C3-C4-C6-C7 -123°	4.1
3	C1-S2-C3-C4 -179°; C3-C4-C6-C7 36°	11.8

## CS/C=C(/C)CO

conformer	shape	energy above the lowest (kJ/mol)
1	C1-S2-C3-C4 150°; C3-C4-C6-O7 -122°; C4-C6-O7-H17 64°	0.0
2	C1-S2-C3-C4 149°; C3-C4-C6-O7 106°; C4-C6-O7-H17 -62°	1.3
3	C1-S2-C3-C4 166°; C3-C4-C6-O7 106°; C4-C6-O7-H17 -61°	1.3
4	C1-S2-C3-C4 145°; C3-C4-C6-O7 -138°; C4-C6-O7-H17 -178°	2.9

17
CS/C=C(/C)CO conformer 1, 0.0 kJ/mol
C 0.1378 2.9149 1.1209
S 0.2261 1.9745 -0.4138
C 0.5777 0.3908 0.2545
C 0.2240 -0.7802 -0.2925
C 0.6562 -2.0829 0.3122
C -0.6116 -0.8733 -1.5358
O -1.8077 -1.6149 -1.3128
H -0.0179 3.9540 0.8422
H 1.0714 2.8332 1.6727
H -0.6922 2.5797 1.7369
H 1.1840 0.4042 1.1544
H 1.3241 -2.6153 -0.3677
H 1.1776 -1.9306 1.2549
H -0.2050 -2.7273 0.4829
H -0.0720 -1.4231 -2.3070
H -0.8406 0.1200 -1.9252
H -2.3318 -1.1238 -0.6767

17
CS/C=C(/C)CO conformer 2, 1.3 kJ/mol
C -0.8225 1.9536 -2.3264
S -1.2171 1.3831 -0.6633
C -0.2077 -0.0505 -0.6139
C 0.3637 -0.5628 0.4850
C 1.0962 -1.8698 0.4405
C 0.2613 0.0931 1.8307
O -0.6264 -0.6077 2.7004
H -0.9854 1.1558 -3.0476
H -1.4997 2.7743 -2.5484
H 0.2036 2.3063 -2.3831
H -0.1191 -0.5729 -1.5611
H 0.6282 -2.5880 1.1143
H 1.1065 -2.2898 -0.5633
H 2.1269 -1.7405 0.7754
H -0.0376 1.1373 1.7270
H 1.2291 0.0604 2.3303
H -1.4999 -0.5819 2.3037

17
CS/C=C(/C)CO conformer 3, 1.3 kJ/mol
C -1.7446 1.7498 -1.9924
S -0.0950 1.2711 -1.4523
C -0.5301 0.2443 -0.0966
C 0.2978 -0.6088 0.5210
C -0.1320 -1.3830 1.7299
C 1.7219 -0.7911 0.0852
O 2.6357 -0.1746 0.9906
H -2.2822 2.2466 -1.1883
H -2.3042 0.8869 -2.3431
H -1.6127 2.4488 -2.8142
H -1.5446 0.3763 0.2632
H 0.5331 -1.1735 2.5681
H -1.1506 -1.1367 2.0234
H -0.0773 -2.4558 1.5361
H 1.9825 -1.8490 0.0940
H 1.8684 -0.4150 -0.9296
H 2.4341 0.7637 1.0050

17
CS/C=C(/C)CO conformer 4, 2.9 kJ/mol
C -1.9417 1.2699 -2.1726
S -1.3935 1.4482 -0.4650
C -0.7728 -0.1697 -0.2007
C 0.2892 -0.4755 0.5563
C 0.6725 -1.9013 0.8161
C 1.1147 0.5721 1.2350
O 2.4886 0.2216 1.0908
H -2.4547 2.1908 -2.4377
H -2.6379 0.4389 -2.2628
H -1.0956 1.1223 -2.8383
H -1.3637 -0.9646 -0.6433
H 0.6400 -2.1162 1.8861
H -0.0031 -2.5850 0.3065
H 1.6916 -2.0898 0.4844
H 0.9100 1.5503 0.7952
H 0.8466 0.6086 2.2974
H 3.0100 0.8794 1.5525

## CS/C=C(\C)CO

conformer	shape	energy above the lowest (kJ/mol)
1	C1-S2-C3-C4 177°; C3-C4-C6-O7 -117°; C4-C6-O7-H17 58°	0.0
2	C1-S2-C3-C4 154°; C3-C4-C6-O7 -5°; C4-C6-O7-H17 -65°	1.3
3	C1-S2-C3-C4 -155°; C3-C4-C6-O7 -123°; C4-C6-O7-H17 -168°	4.1
4	C1-S2-C3-C4 -160°; C3-C4-C6-O7 -123°; C4-C6-O7-H17 -169°	4.2
5	C1-S2-C3-C4 -179°; C3-C4-C6-O7 0°; C4-C6-O7-H17 -179°	4.4

17
CS/C=C(\C)CO conformer 1, 0.0 kJ/mol
C -2.9440 -0.3042 1.2617
S -1.2690 -0.9638 1.3142
C -0.5083 0.1144 0.1626
C 0.7955 0.1105 -0.1440
C 1.7917 -0.8295 0.4599
C 1.3133 1.0790 -1.1650
O 1.8504 0.4230 -2.3101
H -3.3591 -0.3866 0.2604
H -2.9633 0.7306 1.5941
H -3.5390 -0.9072 1.9424
H -1.1771 0.8211 -0.3159
H 2.6009 -0.2695 0.9317
H 1.3418 -1.4769 1.2097
H 2.2429 -1.4533 -0.3115
H 0.5256 1.7804 -1.4525
H 2.1454 1.6525 -0.7561
H 1.1524 -0.1205 -2.6817

17
CS/C=C(\C)CO conformer 2, 1.3 kJ/mol
C 2.4645 0.0308 1.9116
S 0.9644 -0.9055 1.5667
C 0.2129 0.1857 0.4207
C -0.6535 -0.1949 -0.5236
C -1.0462 -1.6178 -0.7749
C -1.3292 0.8135 -1.4140
O -1.0731 2.1649 -1.0960
H 3.0929 0.0971 1.0279
H 2.9972 -0.5043 2.6934
H 2.2169 1.0272 2.2704
H 0.4605 1.2335 0.5407
H -0.3085 -2.3076 -0.3692
H -2.0101 -1.8446 -0.3150
H -1.1470 -1.8049 -1.8453
H -2.4070 0.6106 -1.4210
H -0.9788 0.6752 -2.4384
H -1.4560 2.3411 -0.2342

17
CS/C=C(\C)CO conformer 3, 4.1 kJ/mol
C 2.8849 -0.2358 1.4630
S 1.2141 0.3749 1.7495
C 0.4016 -0.3867 0.3992
C -0.7208 0.0725 -0.1682
C -1.3930 1.3527 0.2174
C -1.3929 -0.7488 -1.2244
O -1.4946 0.0336 -2.4113
H 2.8951 -1.3231 1.4360
H 3.4906 0.1025 2.2998
H 3.2914 0.1661 0.5390
H 0.8370 -1.3229 0.0670
H -0.7245 1.9937 0.7885
H -1.7199 1.8830 -0.6751
H -2.2769 1.1543 0.8279
H -2.3933 -1.0351 -0.8808
H -0.8198 -1.6612 -1.4072
H -2.0790 -0.4197 -3.0205

17
CS/C=C(\C)CO conformer 4, 4.2 kJ/mol
C 0.7325 -2.8293 1.4333
S 0.7875 -1.9923 -0.1610
C 0.4095 -0.3660 0.3629
C -0.0530 0.5989 -0.4415
C -0.3725 0.3934 -1.8892
C -0.2229 1.9835 0.1010
O -1.5810 2.3774 -0.0791
H 1.0007 -3.8669 1.2519
H -0.2659 -2.7863 1.8599
H 1.4545 -2.3926 2.1193
H 0.6245 -0.1534 1.4043
H 0.4473 0.7468 -2.5187
H -1.2648 0.9556 -2.1578
H -0.5369 -0.6596 -2.1115
H 0.4379 2.6720 -0.4378
H 0.0509 2.0036 1.1588
H -1.6483 3.3152 0.1053

## CS/C=C(/C)c1cccs1

conformer	shape	energy above the lowest (kJ/mol)
1	C1-S2-C3-C4 -170°; C3-C4-C6-C7 179°	0.0
2	C1-S2-C3-C4 165°; C3-C4-C6-C7 23°	0.6
3	C1-S2-C3-C4 -48°; C3-C4-C6-C7 -33°	10.3